Conformers of NC(=O)n1nnc(C(F)(F)Cl)n1 (computed, isolated molecules, atoms numbered as in the SMILES, hydrogens last, ±0.1 kcal/mol)

conformer	shape	energy above the lowest (kcal/mol)
1	H13-N1-C2-O3 -2°; N1-C2-N4-N5 -1°; N6-C7-C8-F9 165°	0.00
2	H13-N1-C2-O3 -178°; N1-C2-N4-N5 179°; N6-C7-C8-F9 47°	0.09